**Calculated bond dissociation enthalpies (isolated molecules, 298.15 K, machine-learned potential, ±1.8 kJ/mol)**

**FC(F)C1=CCC1**

{"bond": "C-F", "radicals_formed": "[F] + F[CH]C1=CCC1", "bond_dissociation_enthalpy_kj_per_mol": 440.0}
{"bond": "C-C", "radicals_formed": "F[CH]F + [C]1=CCC1", "bond_dissociation_enthalpy_kj_per_mol": 445.8}
{"bond": "C-H", "radicals_formed": "F[C](F)C1=CCC1 + [H]", "bond_dissociation_enthalpy_kj_per_mol": 423.4}
{"bond": "C-H", "radicals_formed": "FC(F)C1=[C]CC1 + [H]", "bond_dissociation_enthalpy_kj_per_mol": 469.0}
{"bond": "C-H", "radicals_formed": "FC(F)C1=C[CH]C1 + [H]", "bond_dissociation_enthalpy_kj_per_mol": 381.7}
{"bond": "C-H", "radicals_formed": "FC(F)C1=CC[CH]1 + [H]", "bond_dissociation_enthalpy_kj_per_mol": 390.1}

**C#CCCC(O)(O)CC**

{"bond": "C-C", "radicals_formed": "[C]#C + [CH2]CC(O)(O)CC", "bond_dissociation_enthalpy_kj_per_mol": 524.6}
{"bond": "C-C", "radicals_formed": "C#C[CH2] + [CH2]C(O)(O)CC", "bond_dissociation_enthalpy_kj_per_mol": 338.1}
{"bond": "C-C", "radicals_formed": "C#CC[CH2] + CC[C](O)O", "bond_dissociation_enthalpy_kj_per_mol": 377.8}
{"bond": "C-O", "radicals_formed": "C#CCC[C](O)CC + [OH]", "bond_dissociation_enthalpy_kj_per_mol": 418.5}
{"bond": "C-C", "radicals_formed": "C#CCC[C](O)O + [CH2]C", "bond_dissociation_enthalpy_kj_per_mol": 370.3}
{"bond": "C-C", "radicals_formed": "C#CCCC([CH2])(O)O + [CH3]", "bond_dissociation_enthalpy_kj_per_mol": 380.6}
{"bond": "C-H", "radicals_formed": "[C]#CCCC(O)(O)CC + [H]", "bond_dissociation_enthalpy_kj_per_mol": 557.9}
{"bond": "C-H", "radicals_formed": "C#C[CH]CC(O)(O)CC + [H]", "bond_dissociation_enthalpy_kj_per_mol": 372.6}
{"bond": "C-H", "radicals_formed": "C#CC[CH]C(O)(O)CC + [H]", "bond_dissociation_enthalpy_kj_per_mol": 425.1}
{"bond": "O-H", "radicals_formed": "C#CCCC([O])(O)CC + [H]", "bond_dissociation_enthalpy_kj_per_mol": 451.9}
{"bond": "C-H", "radicals_formed": "C#CCCC(O)(O)[CH]C + [H]", "bond_dissociation_enthalpy_kj_per_mol": 418.4}
{"bond": "C-H", "radicals_formed": "C#CCCC(O)(O)C[CH2] + [H]", "bond_dissociation_enthalpy_kj_per_mol": 421.8}

**C=Cc1cc(Cl)no1**

{"bond": "C-C", "radicals_formed": "[CH]=C + Clc1c[c]on1", "bond_dissociation_enthalpy_kj_per_mol": 522.0}
{"bond": "C-Cl", "radicals_formed": "C=Cc1c[c]no1 + [Cl]", "bond_dissociation_enthalpy_kj_per_mol": 410.3}
{"bond": "C-H", "radicals_formed": "[CH]=Cc1cc(Cl)no1 + [H]", "bond_dissociation_enthalpy_kj_per_mol": 473.0}
{"bond": "C-H", "radicals_formed": "C=[C]c1cc(Cl)no1 + [H]", "bond_dissociation_enthalpy_kj_per_mol": 443.5}
{"bond": "C-H", "radicals_formed": "C=Cc1[c]c(Cl)no1 + [H]", "bond_dissociation_enthalpy_kj_per_mol": 513.0}

**COCS**

{"bond": "C-O", "radicals_formed": "[CH3] + [O]CS", "bond_dissociation_enthalpy_kj_per_mol": 351.0}
{"bond": "C-O", "radicals_formed": "C[O] + [CH2]S", "bond_dissociation_enthalpy_kj_per_mol": 335.9}
{"bond": "C-S", "radicals_formed": "[CH2]OC + [SH]", "bond_dissociation_enthalpy_kj_per_mol": 302.8}
{"bond": "C-H", "radicals_formed": "[CH2]OCS + [H]", "bond_dissociation_enthalpy_kj_per_mol": 406.8}
{"bond": "C-H", "radicals_formed": "CO[CH]S + [H]", "bond_dissociation_enthalpy_kj_per_mol": 393.5}
{"bond": "S-H", "radicals_formed": "COC[S] + [H]", "bond_dissociation_enthalpy_kj_per_mol": 364.7}

**C=CC1OCCCC1N**

{"bond": "C-C", "radicals_formed": "[CH]=C + NC1[CH]OCCC1", "bond_dissociation_enthalpy_kj_per_mol": 412.8}
{"bond": "C-N", "radicals_formed": "C=CC1[CH]CCCO1 + [NH2]", "bond_dissociation_enthalpy_kj_per_mol": 370.8}
{"bond": "C-H", "radicals_formed": "[CH]=CC1OCCCC1N + [H]", "bond_dissociation_enthalpy_kj_per_mol": 466.4}
{"bond": "C-H", "radicals_formed": "C=[C]C1OCCCC1N + [H]", "bond_dissociation_enthalpy_kj_per_mol": 457.7}
{"bond": "C-H", "radicals_formed": "C=C[C]1OCCCC1N + [H]", "bond_dissociation_enthalpy_kj_per_mol": 354.8}
{"bond": "C-H", "radicals_formed": "C=CC1O[CH]CCC1N + [H]", "bond_dissociation_enthalpy_kj_per_mol": 406.9}
{"bond": "C-H", "radicals_formed": "C=CC1OC[CH]CC1N + [H]", "bond_dissociation_enthalpy_kj_per_mol": 418.6}
{"bond": "C-H", "radicals_formed": "C=CC1OCC[CH]C1N + [H]", "bond_dissociation_enthalpy_kj_per_mol": 417.1}
{"bond": "C-H", "radicals_formed": "C=CC1OCCC[C]1N + [H]", "bond_dissociation_enthalpy_kj_per_mol": 386.4}
{"bond": "N-H", "radicals_formed": "C=CC1OCCCC1[NH] + [H]", "bond_dissociation_enthalpy_kj_per_mol": 422.1}

**O=CC(F)C=CS**

{"bond": "C-C", "radicals_formed": "[CH]=O + F[CH]C=CS", "bond_dissociation_enthalpy_kj_per_mol": 273.6}
{"bond": "C-F", "radicals_formed": "O=C[CH]C=CS + [F]", "bond_dissociation_enthalpy_kj_per_mol": 367.9}
{"bond": "C-C", "radicals_formed": "O=C[CH]F + [CH]=CS", "bond_dissociation_enthalpy_kj_per_mol": 385.2}
{"bond": "C-S", "radicals_formed": "[CH]=CC(F)C=O + [SH]", "bond_dissociation_enthalpy_kj_per_mol": 367.6}
{"bond": "C-H", "radicals_formed": "O=[C]C(F)C=CS + [H]", "bond_dissociation_enthalpy_kj_per_mol": 377.1}
{"bond": "C-H", "radicals_formed": "O=C[C](F)C=CS + [H]", "bond_dissociation_enthalpy_kj_per_mol": 313.0}
{"bond": "C-H", "radicals_formed": "O=CC(F)[C]=CS + [H]", "bond_dissociation_enthalpy_kj_per_mol": 463.9}
{"bond": "C-H", "radicals_formed": "O=CC(F)C=[C]S + [H]", "bond_dissociation_enthalpy_kj_per_mol": 442.0}
{"bond": "S-H", "radicals_formed": "O=CC(F)C=C[S] + [H]", "bond_dissociation_enthalpy_kj_per_mol": 343.5}

**Cc1cocc1O**

{"bond": "C-C", "radicals_formed": "[CH3] + Oc1[c]coc1", "bond_dissociation_enthalpy_kj_per_mol": 466.1}
{"bond": "C-O", "radicals_formed": "Cc1[c]coc1 + [OH]", "bond_dissociation_enthalpy_kj_per_mol": 473.6}
{"bond": "C-H", "radicals_formed": "[CH2]c1cocc1O + [H]", "bond_dissociation_enthalpy_kj_per_mol": 379.9}
{"bond": "C-H", "radicals_formed": "Cc1[c]occ1O + [H]", "bond_dissociation_enthalpy_kj_per_mol": 500.1}
{"bond": "C-H", "radicals_formed": "Cc1co[c]c1O + [H]", "bond_dissociation_enthalpy_kj_per_mol": 503.9}
{"bond": "O-H", "radicals_formed": "Cc1cocc1[O] + [H]", "bond_dissociation_enthalpy_kj_per_mol": 333.6}